**Bond strengths (computed, isolated molecules, 298.15 K, some bonds left out, machine-learned potential, ±0.5 kcal/mol)**

**CNc1cccc(F)c1**

bond	radicals formed	bond dissociation enthalpy (kcal/mol)
C-N	methyl radical, [CH3] + [NH]c1cccc(F)c1	73.2
C-N	C[NH] + Fc1c[c]ccc1	101.3
C-F	CNc1c[c]ccc1 + fluorine atom, [F]	126.8
C-H	[CH2]Nc1cccc(F)c1 + hydrogen atom, [H]	91.6
N-H	C[N]c1cccc(F)c1 + hydrogen atom, [H]	89.1
C-H	CNc1[c]ccc(F)c1 + hydrogen atom, [H]	113.8
C-H	CNc1c[c]cc(F)c1 + hydrogen atom, [H]	112.7
C-H	CNc1cc[c]c(F)c1 + hydrogen atom, [H]	116.3
C-H	CNc1[c]c(F)ccc1 + hydrogen atom, [H]	115.5

**CNc1cccc(N(C)C)c1**

bond	radicals formed	bond dissociation enthalpy (kcal/mol)
C-N	methyl radical, [CH3] + CN(C)c1cccc([NH])c1	71.7
C-N	C[NH] + CN(C)c1c[c]ccc1	100.0
C-N	CNc1c[c]ccc1 + C[N]C	94.0
C-N	C[N]c1cccc(NC)c1 + methyl radical, [CH3]	68.9
C-H	[CH2]Nc1cccc(N(C)C)c1 + hydrogen atom, [H]	91.1
N-H	C[N]c1cccc(N(C)C)c1 + hydrogen atom, [H]	88.1
C-H	CNc1[c]ccc(N(C)C)c1 + hydrogen atom, [H]	113.8
C-H	CNc1c[c]cc(N(C)C)c1 + hydrogen atom, [H]	112.0
C-H	CNc1cc[c]c(N(C)C)c1 + hydrogen atom, [H]	112.2
C-H	[CH2]N(C)c1cccc(NC)c1 + hydrogen atom, [H]	90.0
C-H	CNc1[c]c(N(C)C)ccc1 + hydrogen atom, [H]	111.2

**CNc1cccc(N)c1**

bond	radicals formed	bond dissociation enthalpy (kcal/mol)
C-N	methyl radical, [CH3] + [NH]c1cccc(N)c1	71.8
C-N	C[NH] + Nc1c[c]ccc1	100.3
C-N	CNc1c[c]ccc1 + amino radical, [NH2]	103.8
C-H	[CH2]Nc1cccc(N)c1 + hydrogen atom, [H]	91.2
N-H	C[N]c1cccc(N)c1 + hydrogen atom, [H]	88.3
C-H	CNc1[c]ccc(N)c1 + hydrogen atom, [H]	113.7
C-H	CNc1c[c]cc(N)c1 + hydrogen atom, [H]	112.2
C-H	CNc1cc[c]c(N)c1 + hydrogen atom, [H]	114.3
N-H	CNc1cccc([NH])c1 + hydrogen atom, [H]	90.3
C-H	CNc1[c]c(N)ccc1 + hydrogen atom, [H]	113.4

**CNc1cccc(O)c1**

bond	radicals formed	bond dissociation enthalpy (kcal/mol)
C-N	methyl radical, [CH3] + [NH]c1cccc(O)c1	72.0
C-N	C[NH] + Oc1c[c]ccc1	100.7
C-O	CNc1c[c]ccc1 + hydroxyl radical, [OH]	111.4
C-H	[CH2]Nc1cccc(O)c1 + hydrogen atom, [H]	91.3
N-H	C[N]c1cccc(O)c1 + hydrogen atom, [H]	88.5
C-H	CNc1[c]ccc(O)c1 + hydrogen atom, [H]	113.7
C-H	CNc1c[c]cc(O)c1 + hydrogen atom, [H]	112.2
C-H	CNc1cc[c]c(O)c1 + hydrogen atom, [H]	114.2
O-H	CNc1cccc([O])c1 + hydrogen atom, [H]	86.1
C-H	CNc1[c]c(O)ccc1 + hydrogen atom, [H]	113.7

**CNc1cccc(OC)c1**

bond	radicals formed	bond dissociation enthalpy (kcal/mol)
C-N	methyl radical, [CH3] + COc1cccc([NH])c1	71.7
C-N	C[NH] + COc1c[c]ccc1	100.6
C-O	CNc1c[c]ccc1 + methoxy radical, C[O]	101.8
C-O	CNc1cccc([O])c1 + methyl radical, [CH3]	63.6
C-H	[CH2]Nc1cccc(OC)c1 + hydrogen atom, [H]	91.5
N-H	C[N]c1cccc(OC)c1 + hydrogen atom, [H]	88.2
C-H	CNc1[c]ccc(OC)c1 + hydrogen atom, [H]	114.0
C-H	CNc1c[c]cc(OC)c1 + hydrogen atom, [H]	112.2
C-H	CNc1cc[c]c(OC)c1 + hydrogen atom, [H]	113.7
C-H	[CH2]Oc1cccc(NC)c1 + hydrogen atom, [H]	97.5
C-H	CNc1[c]c(OC)ccc1 + hydrogen atom, [H]	113.1

**CNc1cccc(S(C)(=O)=O)c1**

bond	radicals formed	bond dissociation enthalpy (kcal/mol)
C-N	methyl radical, [CH3] + CS(=O)(=O)c1cccc([NH])c1	74.4
C-N	C[NH] + CS(=O)(=O)c1c[c]ccc1	102.1
C-S	CNc1c[c]ccc1 + C[S](=O)=O	83.8
C-S	CNc1cccc([S](=O)=O)c1 + methyl radical, [CH3]	71.5
C-H	[CH2]Nc1cccc(S(C)(=O)=O)c1 + hydrogen atom, [H]	92.0
N-H	C[N]c1cccc(S(C)(=O)=O)c1 + hydrogen atom, [H]	90.1
C-H	CNc1[c]ccc(S(C)(=O)=O)c1 + hydrogen atom, [H]	113.1
C-H	CNc1c[c]cc(S(C)(=O)=O)c1 + hydrogen atom, [H]	112.8
C-H	CNc1cc[c]c(S(C)(=O)=O)c1 + hydrogen atom, [H]	115.5
C-H	[CH2]S(=O)(=O)c1cccc(NC)c1 + hydrogen atom, [H]	104.3
C-H	CNc1[c]c(S(C)(=O)=O)ccc1 + hydrogen atom, [H]	114.5

**COC(=O)CNc1cccc(-c2ccccc2)c1**

bond	radicals formed	bond dissociation enthalpy (kcal/mol)
C-O	methoxy radical, C[O] + O=[C]CNc1cccc(-c2ccccc2)c1	101.9
C-C	CO[C]=O + [CH2]Nc1cccc(-c2ccccc2)c1	84.9
C-N	[CH2]C(=O)OC + [NH]c1cccc(-c2ccccc2)c1	69.8
C-N	COC(=O)C[NH] + [c]1cccc(-c2ccccc2)c1	101.0
C-C	COC(=O)CNc1c[c]ccc1 + phenyl radical, [c]1ccccc1	117.9
C-H	[CH2]OC(=O)CNc1cccc(-c2ccccc2)c1 + hydrogen atom, [H]	99.9
C-H	COC(=O)[CH]Nc1cccc(-c2ccccc2)c1 + hydrogen atom, [H]	79.0
N-H	COC(=O)C[N]c1cccc(-c2ccccc2)c1 + hydrogen atom, [H]	92.1
C-H	COC(=O)CNc1[c]ccc(-c2ccccc2)c1 + hydrogen atom, [H]	113.1
C-H	COC(=O)CNc1c[c]cc(-c2ccccc2)c1 + hydrogen atom, [H]	112.4
C-H	COC(=O)CNc1cc[c]c(-c2ccccc2)c1 + hydrogen atom, [H]	113.6
C-H	COC(=O)CNc1cccc(-c2[c]cccc2)c1 + hydrogen atom, [H]	112.3
C-H	COC(=O)CNc1cccc(-c2c[c]ccc2)c1 + hydrogen atom, [H]	112.4
C-H	COC(=O)CNc1cccc(-c2cc[c]cc2)c1 + hydrogen atom, [H]	112.9
C-H	COC(=O)CNc1[c]c(-c2ccccc2)ccc1 + hydrogen atom, [H]	112.6

**COC(=O)CNc1cccc(C(=O)O)c1**

bond	radicals formed	bond dissociation enthalpy (kcal/mol)
C-O	methoxy radical, C[O] + O=[C]CNc1cccc(C(=O)O)c1	102.1
C-C	CO[C]=O + [CH2]Nc1cccc(C(=O)O)c1	85.2
C-N	[CH2]C(=O)OC + [NH]c1cccc(C(=O)O)c1	71.0
C-N	COC(=O)C[NH] + O=C(O)c1c[c]ccc1	101.8
C-C	COC(=O)CNc1c[c]ccc1 + O=[C]O	107.2
C-O	COC(=O)CNc1cccc([C]=O)c1 + hydroxyl radical, [OH]	109.4
C-H	[CH2]OC(=O)CNc1cccc(C(=O)O)c1 + hydrogen atom, [H]	99.9
C-H	COC(=O)[CH]Nc1cccc(C(=O)O)c1 + hydrogen atom, [H]	80.1
N-H	COC(=O)C[N]c1cccc(C(=O)O)c1 + hydrogen atom, [H]	92.3
C-H	COC(=O)CNc1[c]ccc(C(=O)O)c1 + hydrogen atom, [H]	113.3
C-H	COC(=O)CNc1c[c]cc(C(=O)O)c1 + hydrogen atom, [H]	112.8
C-H	COC(=O)CNc1cc[c]c(C(=O)O)c1 + hydrogen atom, [H]	114.9
O-H	COC(=O)CNc1cccc(C([O])=O)c1 + hydrogen atom, [H]	109.2
C-H	COC(=O)CNc1[c]c(C(=O)O)ccc1 + hydrogen atom, [H]	114.2